# Calculated bonds broken and formed (isolated molecules, 298.15 K, bond dissociation enthalpies in kJ/mol, machine-learned potential, ±1.9 kJ/mol)

FCSCC1CC1 + ammonia, N -> aminomethylcyclopropane, NCC1CC1 + FCS
Broken: C-S in FCSCC1CC1 301, N-H in ammonia, N 449
Formed: C-N in aminomethylcyclopropane, NCC1CC1 347, S-H in FCS 364
ΔH = 750 - 711 = 39 kJ/mol

FCSCF + chlorine, ClCl -> hydrogen chloride, Cl + FCSC(F)Cl
Broken: H-C in FCSCF 407, Cl-Cl in chlorine, ClCl 242
Formed: H-Cl in hydrogen chloride, Cl 431, C-Cl in FCSC(F)Cl 328
ΔH = 649 - 759 = -110 kJ/mol